# Bond dissociation enthalpies (calculated, isolated molecules, 298.15 K, some bonds left out, from a machine-learned potential, ±3 kJ/mol)

## NC(=O)c1[nH]cnc1C(=O)O

| bond | radicals formed | bond dissociation enthalpy (kJ/mol) |
| --- | --- | --- |
| C-C | N[C]=O + O=C(O)c1[c][nH]cn1 | 500 |
| C-H | NC(=O)c1[nH][c]nc1C(=O)O + [H] (hydrogen atom) | 497 |
| N-H | [NH]C(=O)c1[nH]cnc1C(=O)O + [H] (hydrogen atom) | 496 |
| C-C | NC(=O)c1[c]nc[nH]1 + O=[C]O | 490 |
| O-H | NC(=O)c1[nH]cnc1C([O])=O + [H] (hydrogen atom) | 481 |
| C-O | NC(=O)c1[nH]cnc1[C]=O + [OH] (hydroxyl radical) | 478 |
| N-H | NC(=O)C1=C(C(=O)O)N=C[N]1 + [H] (hydrogen atom) | 463 |
| C-N | [NH2] (amino radical) + O=[C]c1[nH]cnc1C(=O)O | 462 |

## NC(=O)c1c(O)nc(OC(F)(F)F)nc1CO

| bond | radicals formed | bond dissociation enthalpy (kJ/mol) |
| --- | --- | --- |
| C-F | NC(=O)c1c(O)nc(O[C](F)F)nc1CO + [F] (fluorine atom) | 529 |
| C-O | NC(=O)c1[c]nc(OC(F)(F)F)nc1CO + [OH] (hydroxyl radical) | 498 |
| N-H | [NH]C(=O)c1c(O)nc(OC(F)(F)F)nc1CO + [H] (hydrogen atom) | 484 |
| C-O | NC(=O)c1c(O)n[c]nc1CO + [O]C(F)(F)F | 470 |
| O-H | NC(=O)c1c(O)nc(OC(F)(F)F)nc1C[O] + [H] (hydrogen atom) | 455 |
| C-C | N[C]=O + OCc1[c]c(O)nc(OC(F)(F)F)n1 | 452 |
| O-H | NC(=O)c1c([O])nc(OC(F)(F)F)nc1CO + [H] (hydrogen atom) | 440 |
| C-N | [NH2] (amino radical) + O=[C]c1c(O)nc(OC(F)(F)F)nc1CO | 431 |
| C-C | NC(=O)c1[c]nc(OC(F)(F)F)nc1O + [CH2]O | 400 |
| C-O | NC(=O)c1c(O)nc([O])nc1CO + F[C](F)F | 395 |
| C-O | [CH2]c1nc(OC(F)(F)F)nc(O)c1C(N)=O + [OH] (hydroxyl radical) | 368 |
| C-H | NC(=O)c1c(O)nc(OC(F)(F)F)nc1[CH]O + [H] (hydrogen atom) | 339 |

## NC(=O)c1c[nH]c(NC(=O)c2ccsc2)c1

| bond | radicals formed | bond dissociation enthalpy (kJ/mol) |
| --- | --- | --- |
| C-H | NC(=O)c1[c]c(NC(=O)c2ccsc2)[nH]c1 + [H] (hydrogen atom) | 500 |
| C-H | NC(=O)c1c[nH]c(NC(=O)c2c[c]sc2)c1 + [H] (hydrogen atom) | 494 |
| C-N | NC(=O)c1c[c][nH]c1 + [NH]C(=O)c1ccsc1 | 492 |
| C-H | NC(=O)c1c[nH]c(NC(=O)c2[c]scc2)c1 + [H] (hydrogen atom) | 491 |
| C-H | NC(=O)c1c[nH]c(NC(=O)c2[c]csc2)c1 + [H] (hydrogen atom) | 478 |
| C-C | N[C]=O + O=C(Nc1c[c]c[nH]1)c1ccsc1 | 457 |
| N-H | [NH]C(=O)c1c[nH]c(NC(=O)c2ccsc2)c1 + [H] (hydrogen atom) | 456 |
| C-C | NC(=O)c1c[nH]c(N[C]=O)c1 + [c]1ccsc1 | 447 |
| C-N | [NH2] (amino radical) + O=[C]c1c[nH]c(NC(=O)c2ccsc2)c1 | 404 |
| N-H | NC(=O)c1c[nH]c([N]C(=O)c2ccsc2)c1 + [H] (hydrogen atom) | 341 |
| C-N | [NH]c1cc(C(N)=O)c[nH]1 + O=[C]c1ccsc1 | 318 |